Distorted molecules: calculated positions (Å) and forces (eV/Å, ±0.009); atoms in the order of the SMILES, hydrogens last

N#C[C@@](N)(O)CC1CC1

Energy above the relaxed shape: 5.37 eV

{"atoms": ["N", "C", "C", "N", "O", "C", "C", "C", "C", "H", "H", "H", "H", "H", "H", "H", "H", "H", "H"],
 "positions": [[-3.02, 1.07, -0.28], [-1.88, 1.03, -0.49], [-0.53, 1.09, -0.81], [-0.36, 1.51, -2.35], [0.18, 1.86, 0.0], [-0.05, -0.4, -0.75], [-0.17, -0.85, 0.58], [0.79, -2.12, 1.18], [0.87, -0.71, 1.85], [0.79, 1.33, -2.47], [-0.76, 2.32, -2.33], [0.23, 1.55, 0.89], [1.11, -0.31, -0.9], [-0.49, -1.08, -1.35], [-1.1, -0.82, 1.14], [1.53, -2.27, 0.46], [0.4, -2.77, 1.7], [0.73, -0.47, 2.7], [1.85, 0.07, 1.47]],
 "forces": [[-0.21, -0.21, 0.22], [-3.31, 0.97, 0.01], [2.06, -2.97, -4.81], [5.4, -8.43, 3.44], [1.45, 2.56, 0.06], [4.67, 3.99, 1.09], [1.33, -3.43, 7.68], [1.51, 10.69, -4.4], [5.36, -0.86, -15.62], [-4.27, 1.78, 0.15], [-1.62, 6.68, -0.71], [-0.11, -0.7, 0.88], [-1.93, -0.39, -0.44], [-1.53, -1.77, -2.74], [-0.6, -0.39, -0.93], [0.96, -0.73, -0.5], [-3.78, -6.59, 4.62], [-2.94, 2.5, 10.98], [-2.46, -2.72, 1.02]]}

Bond to hydrogen, length, relaxed length, force on H away from its neighbour:
N4–H10 1.17 1.01 -4.49
N4–H11 0.90 1.01 6.69
O5–H12 0.94 0.97 1.05
C6–H13 1.17 1.10 -1.88
C6–H14 1.01 1.10 3.49
C7–H15 1.09 1.09 0.02
C8–H16 1.04 1.08 1.13
C8–H17 0.92 1.08 8.88
C9–H18 0.89 1.08 11.57
C9–H19 1.31 1.08 -3.76

C=CCc1cccc(C[SiH3])c1

Energy above the relaxed shape: 6.18 eV

{"atoms": ["C", "C", "C", "C", "C", "C", "C", "C", "C", "Si", "C", "H", "H", "H", "H", "H", "H", "H", "H", "H", "H", "H", "H", "H", "H"],
 "positions": [[-0.11, -1.67, 2.49], [0.12, -0.62, 3.12], [-0.34, 0.82, 2.56], [-0.54, 0.69, 0.99], [-1.91, 0.69, 0.65], [-2.16, 0.52, -0.68], [-1.22, 0.54, -1.52], [0.16, 0.73, -1.32], [1.09, 0.65, -2.22], [1.58, -1.06, -2.81], [0.42, 0.8, -0.08], [-0.3, -1.75, 1.5], [0.14, -2.84, 3.01], [0.31, -0.65, 4.23], [0.75, 1.36, 2.83], [-0.88, 1.33, 3.11], [-2.59, 0.62, 1.45], [-3.14, 0.38, -0.89], [-1.5, 0.57, -2.61], [0.89, 1.23, -3.14], [1.93, 1.28, -1.9], [2.73, -0.97, -3.78], [2.18, -1.68, -1.61], [0.55, -1.64, -3.38], [1.63, 0.73, 0.43]],
 "forces": [[1.33, -8.77, 1.12], [-1.57, 6.42, 4.47], [11.61, -5.96, -5.8], [-1.64, 2.32, 1.36], [3.82, -0.72, 1.15], [-3.6, 0.18, 4.41], [3.28, 0.64, -8.58], [-7.7, -0.58, 1.9], [6.84, 1.4, -7.66], [4.59, 2.37, 1.98], [4.79, -0.59, 11.26], [-0.97, -0.08, -2.86], [-0.73, 3.62, -1.48], [0.11, 0.16, -1.4], [-2.34, -0.71, -1.25], [-6.22, 4.27, 4.7], [-1.31, 0.04, 0.69], [-2.62, -0.26, -1.43], [0.14, -0.47, 1.05], [-0.61, -0.36, -0.15], [0.51, -0.88, 0.13], [-0.48, 0.04, 0.13], [-0.35, -0.43, -0.07], [-3.48, -2.16, -1.72], [-3.4, 0.49, -1.94]]}

Bond to hydrogen, length, relaxed length, force on H away from its neighbour:
C1–H12 1.01 1.08 2.99
C1–H13 1.30 1.08 -3.98
C2–H14 1.13 1.09 -1.37
C3–H15 1.25 1.09 -2.63
C3–H16 0.92 1.10 8.79
C5–H17 1.05 1.08 1.37
C6–H18 1.01 1.08 2.87
C7–H19 1.13 1.09 -1.06
C9–H20 1.11 1.09 0.05
C9–H21 1.10 1.09 -0.08
Si10–H22 1.51 1.47 -0.45
Si10–H23 1.48 1.48 -0.02
Si10–H24 1.31 1.47 4.43
C11–H25 1.31 1.08 -3.91

CN(C)CC(=O)CC#N

Energy above the relaxed shape: 1.88 eV

{"atoms": ["C", "N", "C", "C", "C", "O", "C", "C", "N", "H", "H", "H", "H", "H", "H", "H", "H", "H", "H"],
 "positions": [[1.52, -1.04, 0.17], [0.13, -0.66, 0.33], [-0.55, -1.55, 1.25], [0.33, 0.67, 0.64], [0.25, 1.64, -0.43], [0.96, 2.62, -0.38], [-0.45, 1.27, -1.73], [-1.83, 0.82, -1.51], [-2.91, 0.49, -1.3], [2.08, -0.99, 1.12], [2.02, -0.38, -0.54], [1.58, -2.06, -0.21], [-0.47, -2.58, 0.89], [-0.13, -1.51, 2.26], [-1.61, -1.29, 1.3], [0.72, 1.0, 1.55], [-1.0, 0.9, 1.1], [0.1, 0.45, -2.2], [-0.44, 2.13, -2.39]],
 "forces": [[0.52, -1.59, -0.48], [1.96, -1.6, -1.02], [-0.02, 0.43, 0.28], [-8.54, 1.56, 2.07], [1.83, -0.31, -1.09], [-0.24, 1.05, -0.14], [-0.37, 0.08, 0.26], [0.0, 0.0, -0.04], [-0.06, -0.03, 0.0], [-0.04, -0.02, -0.04], [-0.02, -0.04, -0.02], [0.21, -0.08, -0.03], [0.05, 0.11, -0.08], [-0.01, 0.01, -0.02], [0.0, 0.08, -0.01], [1.86, 0.29, 1.31], [2.83, 0.07, -1.05], [0.04, 0.01, 0.05], [0.0, 0.0, 0.06]]}

Bond to hydrogen, length, relaxed length, force on H away from its neighbour:
C1–H10 1.10 1.10 -0.06
C1–H11 1.09 1.09 -0.02
C1–H12 1.09 1.09 0.10
C3–H13 1.09 1.09 -0.07
C3–H14 1.09 1.09 -0.02
C3–H15 1.09 1.09 0.02
C4–H16 1.04 1.10 1.93
C4–H17 1.43 1.09 -2.97
C7–H18 1.09 1.09 -0.01
C7–H19 1.08 1.08 -0.04